# Bond lengths and angles (computed, isolated molecules, atoms numbered as in the SMILES, hydrogens last)

## C=C[C@@H]1C[C@@H]2CCNC[C@@H](CCO)[C@@H]2C1

bond,length (Å)
C1=C2,1.332
C2-C3,1.491
C3-C4,1.529
C4-C5,1.541
C5-C6,1.529
C6-C7,1.522
C7-N8,1.457
N8-C9,1.458
C9-C10,1.534
C10-C11,1.531
C11-C12,1.522
C12-O13,1.420
C10-C14,1.529
C14-C15,1.533
C15-C3,1.529
C14-C5,1.564
C1-H16,1.080
C1-H17,1.082
C2-H18,1.087
C3-H19,1.095
C4-H20,1.095
C4-H21,1.090
C5-H22,1.093
C6-H23,1.094
C6-H24,1.093
C7-H25,1.102
C7-H26,1.090
N8-H27,1.011
C9-H28,1.102
C9-H29,1.089
C10-H30,1.094
C11-H31,1.096
C11-H32,1.090
C12-H33,1.093
C12-H34,1.088
O13-H35,0.960
C14-H36,1.096
C15-H37,1.096
C15-H38,1.089

angle,value (degrees)
C1-C2-C3,125.0
C2-C3-C4,113.8
C2-C3-C15,114.3
C4-C3-C15,101.3
C3-C4-C5,106.1
C4-C5-C6,110.2
C4-C5-C14,105.0
C6-C5-C14,117.5
C5-C6-C7,115.7
C6-C7-N8,113.1
C7-N8-C9,114.0
N8-C9-C10,112.1
C9-C10-C11,111.4
C9-C10-C14,111.6

## C=C[C@@H]1C[C@@H]2CCNC[C@H](CCO)[C@H]2C1

bond,length (Å)
C1=C2,1.333
C2-C3,1.495
C3-C4,1.522
C4-C5,1.527
C5-C6,1.522
C6-C7,1.520
C7-N8,1.465
N8-C9,1.469
C9-C10,1.538
C10-C11,1.539
C11-C12,1.522
C12-O13,1.412
C10-C14,1.529
C14-C15,1.549
C15-C3,1.543
C14-C5,1.543
C1-H16,1.081
C1-H17,1.080
C2-H18,1.086
C3-H19,1.097
C4-H20,1.090
C4-H21,1.095
C5-H22,1.097
C6-H23,1.094
C6-H24,1.094
C7-H25,1.090
C7-H26,1.100
N8-H27,1.011
C9-H28,1.097
C9-H29,1.090
C10-H30,1.097
C11-H31,1.094
C11-H32,1.093
C12-H33,1.096
C12-H34,1.090
O13-H35,0.972
C14-H36,1.092
C15-H37,1.091
C15-H38,1.091

angle,value (degrees)
C1-C2-C3,125.7
C2-C3-C4,117.2
C2-C3-C15,113.2
C4-C3-C15,103.0
C3-C4-C5,103.1
C4-C5-C6,113.3
C4-C5-C14,103.5
C6-C5-C14,113.0
C5-C6-C7,114.6
C6-C7-N8,113.3
C7-N8-C9,113.2
N8-C9-C10,114.6
C9-C10-C11,113.2
C9-C10-C14,113.0

## C=C[C@@H]1C[C@H]2CCNC[C@@H](CCO)[C@@H]2C1

bond,length (Å)
C1=C2,1.333
C2-C3,1.496
C3-C4,1.531
C4-C5,1.549
C5-C6,1.525
C6-C7,1.521
C7-N8,1.466
N8-C9,1.470
C9-C10,1.539
C10-C11,1.539
C11-C12,1.522
C12-O13,1.413
C10-C14,1.525
C14-C15,1.527
C15-C3,1.531
C14-C5,1.545
C1-H16,1.081
C1-H17,1.080
C2-H18,1.086
C3-H19,1.097
C4-H20,1.091
C4-H21,1.091
C5-H22,1.095
C6-H23,1.094
C6-H24,1.093
C7-H25,1.100
C7-H26,1.090
N8-H27,1.011
C9-H28,1.090
C9-H29,1.097
C10-H30,1.096
C11-H31,1.093
C11-H32,1.094
C12-H33,1.090
C12-H34,1.096
O13-H35,0.972
C14-H36,1.094
C15-H37,1.091
C15-H38,1.095

angle,value (degrees)
C1-C2-C3,126.2
C2-C3-C4,116.7
C2-C3-C15,114.2
C4-C3-C15,102.7
C3-C4-C5,106.0
C4-C5-C6,112.9
C4-C5-C14,105.3
C6-C5-C14,111.6
C5-C6-C7,114.5
C6-C7-N8,114.0
C7-N8-C9,113.2
N8-C9-C10,114.2
C9-C10-C11,113.2
C9-C10-C14,112.0

## C[C@@H]1CNC[C@@H](OCc2ccccc2CO)[C@@H]1C(N)=O

bond,length (Å)
C1-C2,1.521
C2-C3,1.533
C3-N4,1.469
N4-C5,1.460
C5-C6,1.521
C6-O7,1.423
O7-C8,1.435
C8-C9,1.505
C9:C10,1.394
C10:C11,1.391
C11:C12,1.388
C12:C13,1.392
C13:C14,1.392
C14-C15,1.508
C15-O16,1.419
C6-C17,1.549
C17-C18,1.522
C18-N19,1.354
C18=O20,1.222
C17-C2,1.537
C14:C9,1.405
C1-H21,1.089
C1-H22,1.091
C1-H23,1.090
C2-H24,1.093
C3-H25,1.096
C3-H26,1.091
N4-H27,1.009
C5-H28,1.097
C5-H29,1.089
C6-H30,1.093
C8-H31,1.092
C8-H32,1.089
C10-H33,1.084
C11-H34,1.081
C12-H35,1.081
C13-H36,1.082
C15-H37,1.088
C15-H38,1.095
O16-H39,0.967
C17-H40,1.089
N19-H41,1.013
N19-H42,1.004

angle,value (degrees)
C1-C2-C3,110.8
C1-C2-C17,112.2
C3-C2-C17,112.8
C2-C3-N4,110.6
C3-N4-C5,111.7
N4-C5-C6,107.1
C5-C6-O7,106.9
C5-C6-C17,111.7
O7-C6-C17,111.6
C6-O7-C8,113.6
O7-C8-C9,113.2
C8-C9-C10,118.9
C8-C9-C14,121.3
C10-C9-C14,119.7

## CCc1ccnc(S(C)(=O)=O)n1

bond,length (Å)
C1-C2,1.528
C2-C3,1.497
C3:C4,1.395
C4:C5,1.383
C5:N6,1.339
N6:C7,1.324
C7-S8,1.799
S8-C9,1.762
S8=O10,1.432
S8=O11,1.430
C7:N12,1.323
N12:C3,1.338
C1-H13,1.088
C1-H14,1.089
C1-H15,1.088
C2-H16,1.090
C2-H17,1.090
C4-H18,1.080
C5-H19,1.082
C9-H20,1.084
C9-H21,1.085
C9-H22,1.088

angle,value (degrees)
C1-C2-C3,111.2
C2-C3-C4,122.9
C2-C3-N12,116.7
C4-C3-N12,120.4
C3-C4-C5,117.8
C4-C5-N6,122.2
C5-N6-C7,114.5
N6-C7-S8,117.4
N6-C7-N12,129.0
S8-C7-N12,113.6
C7-S8-C9,103.5
C7-S8-O10,106.9
C7-S8-O11,107.6
C9-S8-O10,108.6

## COCC[C@@H](Cl)c1ccc(N)cc1

bond,length (Å)
C1-O2,1.408
O2-C3,1.413
C3-C4,1.513
C4-C5,1.524
C5-Cl6,1.807
C5-C7,1.499
C7:C8,1.395
C8:C9,1.385
C9:C10,1.398
C10-N11,1.397
C10:C12,1.394
C12:C13,1.390
C13:C7,1.391
C1-H14,1.086
C1-H15,1.094
C1-H16,1.094
C3-H17,1.096
C3-H18,1.097
C4-H19,1.090
C4-H20,1.091
C5-H21,1.086
C8-H22,1.082
C9-H23,1.082
N11-H24,1.006
N11-H25,1.006
C12-H26,1.082
C13-H27,1.082

angle,value (degrees)
C1-O2-C3,111.4
O2-C3-C4,108.5
C3-C4-C5,111.5
C4-C5-Cl6,108.1
C4-C5-C7,113.3
Cl6-C5-C7,110.9
C5-C7-C8,121.7
C5-C7-C13,119.9
C8-C7-C13,118.3
C7-C8-C9,121.0
C8-C9-C10,120.6
C9-C10-N11,120.5
C9-C10-C12,118.7
N11-C10-C12,120.8